Acidities of N#CC1CCN=N1, calculated (isolated molecules, 298.15 K, ±0.019 eV)

ion formed: atom | deprotonation enthalpy (eV)
N#C[C-]1CCN=N1: C | 14.906